Calculated geometry and vibrations of CC(=O)Nc1ccc(-c2cccs2)o1, C10H9NO2S (isolated molecules, Å, at the energy minimum):

Frequencies (harmonic, cm-1): 24, 27, 44, 79, 93, 116, 169, 235, 262, 326, 355, 403, 447, 456, 496, 575, 587, 616, 643, 654, 680, 701, 762, 790, 801, 836, 852, 864, 906, 913, 960, 993, 1030, 1035, 1049, 1057, 1072, 1101, 1224, 1241, 1261, 1285, 1304, 1370, 1391, 1409, 1474, 1479, 1498, 1541, 1570, 1627, 1666, 1764, 3058, 3138, 3157, 3219, 3233, 3256, 3258, 3308, 3655
Zero-point energy: 107.8 kcal/mol
Entropy at 298.15 K (vibrations below 60 cm^-1 counted as 60): 480.6 J/(mol K)
Rotational constants (GHz): 2.229, 0.258, 0.232

23
CC(=O)Nc1ccc(-c2cccs2)o1 C10H9NO2S
H -1.840 2.522 4.245
C 0.102 0.529 2.391
H -1.305 -1.493 -4.794
H -1.033 0.283 -2.188
C 1.437 -1.262 -0.534
H 2.050 -1.899 -1.141
C 0.533 -0.117 1.177
C -1.078 1.839 3.905
C 1.530 -0.986 0.869
H 2.252 -1.387 1.560
H -1.361 0.231 -4.393
O -0.190 0.174 0.044
C -0.948 1.396 2.562
C 0.148 -0.945 -3.350
O 1.097 -1.699 -3.398
S 0.930 0.258 3.877
N -0.244 -0.339 -2.184
C -0.702 -0.620 -4.552
H 0.008 1.464 5.783
C 0.380 -0.530 -0.965
H -1.594 1.696 1.753
H -0.046 -0.421 -5.394
C -0.129 1.304 4.727